Calculated reaction enthalpies from bond strengths (gas phase, 298.15 K, bond dissociation enthalpies in kcal/mol, machine-learned potential, ±0.5 kcal/mol):

O=C(CF)NCS + N → NNC(=O)CF + CS: ΔH 26.2 kcal/mol
  broken: N-C in O=C(CF)NCS 94.3, N-H in N 107.2
  formed: N-N in NNC(=O)CF 80.5, C-H in CS 94.8

CC(=O)NC(C)C=O + Cl → CC(=O)Cl + CC(N)C=O: ΔH 15.8 kcal/mol
  broken: C-N in CC(=O)NC(C)C=O 98.2, Cl-H in Cl 103.0
  formed: C-Cl in CC(=O)Cl 84.2, N-H in CC(N)C=O 101.2

CC(C)(C)c1ccncc1 + Cl → CC(C)(C)c1ccnc(Cl)c1 + [H][H]: ΔH 12.9 kcal/mol
  broken: C-H in CC(C)(C)c1ccncc1 107.1, Cl-H in Cl 103.0
  formed: C-Cl in CC(C)(C)c1ccnc(Cl)c1 93.1, H-H in [H][H] 104.1

NCC1CCC(N)CC1 + N → NN + CC1CCC(N)CC1: ΔH 25.5 kcal/mol
  broken: N-C in NCC1CCC(N)CC1 85.4, N-H in N 107.2
  formed: N-N in NN 65.4, C-H in CC1CCC(N)CC1 101.7